Electron affinities of radicals (computed, isolated molecules, 298.15 K, from a machine-learned potential, ±0.02 eV)

radical: anion; electron affinity (eV)
- CN(C)CN=CCC[NH]: CN(C)CN=CCC[NH-]; 1.036
- C=CN1CCC([NH])C1N: C=CN1CCC([NH-])C1N; 1.412
- C=CN1CCC(N)C1[NH]: C=CN1CCC(N)C1[NH-]; 1.598
- C=CC[N]C=CCl: C=CC[N-]C=CCl; 1.652
- CC(C)CC=NCC[O]: CC(C)CC=NCC[O-]; 2.046
- [O]Cc1cc(Br)no1: [O-]Cc1cc(Br)no1; 2.708